**Computed electron affinities of radicals (gas phase, 298.15 K, ±0.5 kcal/mol)**

radical,anion,electron affinity (kcal/mol)
[O]C(=O)c1nc(Cl)c[nH]1,O=C([O-])c1nc(Cl)c[nH]1,95.6
O=C(O)C1=NC(Cl)=C[N]1,O=C(O)c1nc(Cl)c[n-]1,87.3